A distorted molecule: calculated positions (pm) and forces (nN, ±0.014); atoms in the order of the SMILES, hydrogens last

# CC(=S)OCBr

Energy above the relaxed shape: 269 zJ

atom x y z Fx Fy Fz
C1 -102.7 33.3 152.0 -6.886 4.511 -3.251
C2 -56.4 -35.9 35.1 7.402 -2.152 -3.245
S3 -74.8 -183.1 -32.3 -2.246 0.249 1.255
O4 59.3 34.8 -12.0 0.086 0.986 -0.659
C5 134.4 -7.2 -127.6 -9.810 -8.238 2.203
Br6 19.9 13.7 -289.0 1.108 0.308 0.477
H7 -34.5 78.4 214.9 3.148 0.130 2.027
H8 -182.7 -23.9 203.4 0.698 1.296 -0.597
H9 -141.7 146.0 98.1 0.415 -5.054 2.519
H10 150.7 -121.5 -121.4 -0.274 3.057 -0.259
H11 217.6 42.7 -138.2 6.357 4.906 -0.471